**Conformers, calculated (gas phase, atoms numbered as in the SMILES, hydrogens last, ±0.004 eV)**

Cc1ccnc([C@@H](C)c2nncnc2O)c1[Si](C)(C)CN

conformer: shape | relative energy (eV)
- 1: N5-C6-C7-C8 -64°; C6-C7-C9-N10 116°; N13-C14-O15-H32 -161°; C6-C16-Si17-C18 69°; C16-Si17-C20-N21 103°; hydrogen bond O15-H···N5 1.67 Å | 0.000
- 2: N5-C6-C7-C8 -60°; C6-C7-C9-N10 113°; N13-C14-O15-H32 -161°; C6-C16-Si17-C18 -13°; C16-Si17-C20-N21 49°; hydrogen bond O15-H···N5 1.69 Å | 0.019
- 3: N5-C6-C7-C8 -61°; C6-C7-C9-N10 115°; N13-C14-O15-H32 -162°; C6-C16-Si17-C18 -7°; C16-Si17-C20-N21 -160°; hydrogen bond O15-H···N5 1.68 Å | 0.070
- 4: N5-C6-C7-C8 -5°; C6-C7-C9-N10 142°; N13-C14-O15-H32 2°; C6-C16-Si17-C18 -146°; C16-Si17-C20-N21 44° | 0.222
- 5: N5-C6-C7-C8 -95°; C6-C7-C9-N10 -118°; N13-C14-O15-H32 1°; C6-C16-Si17-C18 15°; C16-Si17-C20-N21 179° | 0.231

Cc1ccnc(C(N)=O)c1CCOc1nnc(C(F)(F)F)o1

- 1: N5-C6-C7-N8 13°; C6-C7-N8-H28 -9°; C6-C10-C11-C12 -85°; C10-C11-C12-O13 -176°; C11-C12-O13-C14 80° | 0.000
- 2: N5-C6-C7-N8 -10°; C6-C7-N8-H28 175°; C6-C10-C11-C12 79°; C10-C11-C12-O13 65°; C11-C12-O13-C14 81° | 0.037
- 3: N5-C6-C7-N8 -7°; C6-C7-N8-H28 177°; C6-C10-C11-C12 77°; C10-C11-C12-O13 63°; C11-C12-O13-C14 81° | 0.037
- 4: N5-C6-C7-N8 6°; C6-C7-N8-H28 -176°; C6-C10-C11-C12 -79°; C10-C11-C12-O13 -64°; C11-C12-O13-C14 176° | 0.048